Computed positions (Å) and forces (eV/Å, ±0.009), distorted molecules. Atoms in the order of the SMILES, hydrogens last

**C=C(C)[C@H](C=O)CC(F)F**

Energy above the relaxed shape: 0.355 eV

atom	x (Å)	y (Å)	z (Å)	Fx (eV/Å)	Fy (eV/Å)	Fz (eV/Å)
C1	-0.031	-0.521	2.366	-3.288	-1.815	5.068
C2	-0.519	-0.230	1.217	-0.288	0.880	-3.084
C3	-1.967	-0.261	0.825	0.052	-0.028	0.167
C4	0.464	0.227	0.159	-0.021	0.153	-0.432
C5	0.298	1.726	0.001	0.033	-0.058	-0.029
O6	-0.029	2.273	-1.024	-0.021	0.031	-0.011
C7	0.302	-0.513	-1.164	0.046	0.056	-0.026
C8	1.428	-0.240	-2.125	-0.015	-0.031	0.014
F9	1.267	-1.006	-3.236	0.006	-0.001	-0.014
F10	2.618	-0.606	-1.563	-0.004	0.004	-0.006
H11	0.948	-0.530	2.702	1.814	0.155	0.045
H12	-0.800	-0.848	3.211	1.672	0.675	-1.729
H13	-2.149	-1.020	0.064	0.027	0.002	0.013
H14	-2.595	-0.482	1.684	-0.002	-0.007	0.026
H15	-2.282	0.696	0.403	0.038	-0.013	0.016
H16	1.472	0.069	0.553	-0.046	-0.001	-0.018
H17	0.481	2.307	0.922	-0.004	0.006	0.002
H18	-0.625	-0.221	-1.655	-0.003	-0.001	-0.002
H19	0.279	-1.588	-0.986	0.000	-0.018	0.001
H20	1.510	0.797	-2.437	0.001	0.009	0.002

**OB(O)[C@H]1C[C@H]1/C=C/C1CC1**

Energy above the relaxed shape: 0.155 eV

atom	x (Å)	y (Å)	z (Å)	Fx (eV/Å)	Fy (eV/Å)	Fz (eV/Å)
O1	0.018	-0.178	2.025	-0.011	0.010	0.028
B2	-0.641	1.011	2.186	0.009	-0.011	-0.017
O3	-1.222	1.258	3.394	0.001	0.019	0.002
C4	-0.746	2.111	1.091	-0.034	0.020	-0.008
C5	0.499	2.498	0.301	-3.078	2.006	-0.693
C6	-0.619	1.818	-0.403	-0.070	0.027	-0.021
C7	-0.505	0.429	-0.912	0.035	0.021	0.010
C8	0.640	-0.183	-1.233	-0.006	-0.016	-0.005
C9	0.761	-1.580	-1.712	0.002	0.004	0.032
C10	-0.302	-2.604	-1.448	0.008	-0.008	-0.030
C11	1.013	-2.696	-0.726	-0.006	-0.005	0.015
H12	0.307	-0.306	1.117	0.007	-0.006	-0.021
H13	-1.087	0.526	4.000	-0.003	-0.018	0.013
H14	-1.403	2.938	1.324	-0.002	-0.003	-0.001
H15	1.325	1.976	0.481	3.219	-2.061	0.711
H16	0.662	3.548	0.111	-0.062	0.017	-0.015
H17	-1.246	2.453	-1.016	0.000	-0.014	0.016
H18	-1.439	-0.111	-1.033	-0.010	-0.008	-0.003
H19	1.570	0.370	-1.145	0.000	0.005	-0.001
H20	1.293	-1.685	-2.648	0.006	0.004	-0.021
H21	-1.162	-2.305	-0.869	-0.006	0.002	0.007
H22	-0.507	-3.326	-2.223	0.001	0.011	0.011
H23	1.018	-2.442	0.325	0.001	0.002	-0.006
H24	1.702	-3.476	-1.009	-0.001	0.001	-0.002

**O=C(O)CO/C=C/c1ccco1**

Energy above the relaxed shape: 3.248 eV

atom	x (Å)	y (Å)	z (Å)	Fx (eV/Å)	Fy (eV/Å)	Fz (eV/Å)
O1	3.436	-0.489	-1.074	1.287	-2.920	-0.074
C2	2.700	0.397	-1.210	-0.060	5.542	1.910
O3	2.891	1.601	-0.411	0.093	-2.081	-0.458
C4	1.656	0.616	-2.264	-2.988	-2.208	2.653
O5	0.553	1.468	-1.938	-0.561	0.398	0.777
C6	-0.355	1.103	-0.929	2.925	0.057	-2.138
C7	-0.276	0.026	-0.230	1.555	-4.890	1.598
C8	-1.197	-0.454	0.812	1.022	12.111	-8.395
C9	-1.196	-1.442	1.459	-1.920	-14.406	9.498
C10	-2.492	-1.374	2.288	2.419	-6.608	3.457
C11	-2.922	-0.232	2.043	-5.772	7.567	0.268
O12	-2.256	0.392	1.107	2.025	1.274	-2.103
H13	3.611	1.362	0.232	-0.953	0.236	-0.953
H14	2.105	1.051	-3.080	0.895	0.685	-1.976
H15	1.261	-0.424	-2.401	0.391	0.817	-0.696
H16	-1.091	1.752	-0.643	-1.533	2.259	-0.313
H17	0.516	-0.793	-0.370	-0.962	1.503	-0.109
H18	-0.648	-2.442	1.603	-0.305	2.246	-0.934
H19	-2.920	-1.999	3.161	1.215	0.720	-1.925
H20	-3.745	0.526	2.373	1.226	-2.306	-0.089

**C/C=C/C=C\c1ccc(F)cc1**

Energy above the relaxed shape: 0.415 eV

atom	x (Å)	y (Å)	z (Å)	Fx (eV/Å)	Fy (eV/Å)	Fz (eV/Å)
C1	-1.044	1.625	-3.540	-0.920	0.617	2.084
C2	-1.089	0.250	-2.926	0.162	0.971	0.631
C3	-0.787	-0.021	-1.641	0.971	1.617	0.369
C4	-0.822	-1.329	-1.061	-0.894	-1.536	-0.692
C5	-0.429	-1.720	0.173	-0.619	-0.708	-0.686
C6	0.224	-0.915	1.183	0.482	0.332	-0.496
C7	1.226	-0.012	0.840	0.502	0.238	0.264
C8	1.891	0.738	1.791	1.212	1.715	0.988
C9	1.518	0.627	3.129	-0.572	-0.972	-0.080
F10	2.094	1.317	4.127	0.167	0.161	-0.512
C11	0.542	-0.296	3.479	-0.691	-0.068	2.214
C12	-0.091	-1.060	2.519	0.624	0.757	-0.101
H13	-0.697	2.372	-2.754	-0.413	-0.810	-1.147
H14	-2.046	1.931	-3.904	0.461	-0.139	0.314
H15	-0.411	1.648	-4.381	0.953	0.087	-0.968
H16	-1.399	-0.531	-3.571	-0.279	-0.818	-0.459
H17	-0.398	0.812	-0.985	-0.647	-0.846	-0.817
H18	-1.314	-2.099	-1.731	0.671	0.790	0.958
H19	-0.651	-2.756	0.446	0.088	0.325	-0.030
H20	1.584	0.090	-0.158	-0.076	-0.126	-0.666
H21	2.709	1.479	1.562	-1.013	-1.043	-0.032
H22	0.216	-0.419	4.567	0.704	0.326	-1.647
H23	-0.855	-1.727	2.778	-0.877	-0.869	0.514

**C[C@H](Br)COC(F)(F)F**

Energy above the relaxed shape: 0.976 eV

atom	x (Å)	y (Å)	z (Å)	Fx (eV/Å)	Fy (eV/Å)	Fz (eV/Å)
C1	1.741	0.440	-0.289	5.856	-0.128	-4.770
C2	0.635	0.180	-1.187	-2.063	-0.040	0.269
Br3	0.407	1.521	-2.586	0.160	-0.058	0.180
C4	-0.609	0.258	-0.330	-0.837	-0.147	-0.412
O5	-0.481	-0.795	0.644	-0.032	0.004	-0.024
C6	-1.491	-0.881	1.519	0.015	0.006	-0.016
F7	-1.630	0.230	2.249	0.003	0.011	0.001
F8	-1.247	-1.888	2.337	-0.006	0.002	-0.011
F9	-2.668	-1.096	0.923	-0.014	-0.019	0.010
H10	1.876	1.408	0.066	-0.507	1.500	1.036
H11	2.035	-0.335	0.338	-0.203	-1.204	1.475
H12	2.770	0.414	-1.089	-2.481	0.078	2.109
H13	0.664	-0.770	-1.711	0.211	0.015	0.101
H14	-0.664	1.221	0.176	0.023	-0.010	-0.031
H15	-1.505	0.098	-0.924	-0.125	-0.011	0.084

**N#Cc1ccc(/C=C/C=N\[SiH3])cc1**

Energy above the relaxed shape: 5.992 eV

atom	x (Å)	y (Å)	z (Å)	Fx (eV/Å)	Fy (eV/Å)	Fz (eV/Å)
N1	4.285	3.821	-1.896	10.405	8.837	-3.404
C2	3.507	3.152	-1.605	-11.134	-9.157	2.865
C3	2.386	2.232	-1.471	0.092	-0.182	3.035
C4	1.727	1.695	-2.528	-3.351	-2.342	3.510
C5	0.578	0.782	-2.233	5.021	3.765	3.909
C6	0.303	0.442	-0.924	-1.464	-2.703	0.159
C7	-0.873	-0.614	-0.780	13.188	8.176	20.321
C8	-1.133	-1.151	0.411	0.579	1.458	-0.474
C9	-2.266	-1.962	0.417	-4.437	-5.387	4.854
N10	-2.825	-2.531	1.555	1.173	1.359	-2.268
Si11	-2.497	-2.466	3.327	3.359	-1.583	-4.055
C12	1.129	0.852	0.182	-2.299	0.707	-1.080
C13	2.004	1.843	-0.083	0.428	-0.748	-4.330
H14	1.824	2.026	-3.464	0.886	0.953	-3.518
H15	0.135	0.320	-2.969	-2.588	-2.023	-3.873
H16	-1.190	-0.798	-1.494	-9.954	-5.637	-20.553
H17	-0.577	-0.805	1.313	-0.867	-0.731	-0.708
H18	-2.855	-2.461	-0.445	1.605	1.732	0.561
H19	-3.615	-1.959	3.875	-2.601	0.641	1.616
H20	-1.454	-1.454	3.385	0.562	0.276	0.851
H21	-1.904	-3.882	3.635	-0.844	1.300	0.119
H22	0.834	0.658	1.210	0.278	-0.286	-0.246
H23	2.571	2.219	0.649	1.966	1.577	2.704